Relaxed molecules, calculated positions (Å). Atoms in the order of the SMILES, hydrogens last

O=c1ccn(C2CCC2)cc1

Bonds of each atom but hydrogen, with their lengths:
O1: C2 1.230
C2: O1 1.230, C3 1.455, C11 1.457
C3: C2 1.455, C4 1.354, H12 1.080
C4: C3 1.354, N5 1.368, H13 1.080
N5: C4 1.368, C6 1.451, C10 1.369
C6: N5 1.451, C7 1.541, C9 1.541, H14 1.089
C7: C6 1.541, C8 1.546, H15 1.087, H16 1.088
C8: C7 1.546, C9 1.546, H17 1.086, H18 1.088
C9: C6 1.541, C8 1.546, H19 1.088, H20 1.089
C10: N5 1.369, C11 1.352, H21 1.080
C11: C2 1.457, C10 1.352, H22 1.079

Double bond: O1=C2
Aromatic bonds: C2:C3, C2:C11, C3:C4, C4:N5, N5:C10, C10:C11

22
O=c1ccn(C2CCC2)cc1
O -3.541 -0.586 -2.761
C -2.538 -0.374 -2.082
C -1.401 0.403 -2.552
C -0.316 0.615 -1.771
N -0.214 0.120 -0.500
C 0.971 0.365 0.300
C 1.750 -0.814 0.915
C 2.065 0.113 2.112
C 0.845 0.974 1.710
C -1.254 -0.621 -0.006
C -2.371 -0.876 -0.724
H -1.434 0.814 -3.550
H 0.534 1.190 -2.109
H 1.639 0.974 -0.307
H 2.572 -1.230 0.338
H 1.073 -1.614 1.209
H 2.062 -0.330 3.103
H 2.999 0.651 1.963
H 0.911 2.056 1.798
H -0.059 0.625 2.206
H -1.125 -0.992 1.000
H -3.165 -1.466 -0.293

C#Cc1ccncc1

Bonds of each atom but hydrogen, with their lengths:
C1: C2 1.206, H9 1.063
C2: C1 1.206, C3 1.430
C3: C2 1.430, C4 1.396, C8 1.394
C4: C3 1.396, C5 1.387, H10 1.080
C5: C4 1.387, N6 1.336, H11 1.082
N6: C5 1.336, C7 1.335
C7: N6 1.335, C8 1.387, H12 1.082
C8: C3 1.394, C7 1.387, H13 1.080

Triple bond: C1#C2
Aromatic bonds: C3:C4, C3:C8, C4:C5, C5:N6, N6:C7, C7:C8

13
C#Cc1ccncc1
C 2.181 -1.721 1.451
C 1.342 -1.057 0.895
C 0.348 -0.271 0.232
C -0.892 -0.028 0.826
C -1.822 0.738 0.138
N -1.607 1.264 -1.071
C -0.417 1.026 -1.628
C 0.584 0.275 -1.029
H 2.920 -2.306 1.942
H -1.121 -0.430 1.802
H -2.790 0.939 0.578
H -0.256 1.458 -2.607
H 1.528 0.114 -1.528